**Reaction energies, computed (gas phase, 298.15 K, ±2 kJ/mol)**

{"reaction": "Nc1ccncc1O + nitric acid, O[N+](=O)[O-] ⇌ Nc1cc([N+](=O)[O-])ncc1O + water, O", "delta_h_kj_per_mol": -126, "gibbs_energy_of_reaction_kj_per_mol": -121}
{"reaction": "NN1CCOC(O)C1 ⇌ NN1C=COCC1 + water, O", "delta_h_kj_per_mol": 58, "gibbs_energy_of_reaction_kj_per_mol": 8}
{"reaction": "CN(C)C1CCO1 + chlorine, ClCl ⇌ CN(C)C1OCC1Cl + hydrogen chloride, Cl", "delta_h_kj_per_mol": -124, "gibbs_energy_of_reaction_kj_per_mol": -122}
{"reaction": "O=C(O)C(Br)C(=O)O + hydrogen chloride, Cl ⇌ O=C(O)C(Cl)C(=O)O + hydrogen bromide, Br", "delta_h_kj_per_mol": 14, "gibbs_energy_of_reaction_kj_per_mol": 14}
{"reaction": "CC(C)CC(N)CCl + chlorine, ClCl ⇌ CC(CCl)CC(N)CCl + hydrogen chloride, Cl", "delta_h_kj_per_mol": -118, "gibbs_energy_of_reaction_kj_per_mol": -115}
{"reaction": "CC(C)CC=CCCO + hydrogen, [H][H] ⇌ CC(C)CCCCCO", "delta_h_kj_per_mol": -108, "gibbs_energy_of_reaction_kj_per_mol": -72}